Bonds broken and formed, computed (gas phase, 298.15 K, bond dissociation enthalpies in kcal/mol, ±0.5 kcal/mol):

COC1CCCC1Br + hydrogen peroxide, OO -> COC1C(O)CCC1Br + water, O; broken C-H in COC1CCCC1Br 99.4, O-O in hydrogen peroxide, OO 50.1; formed C-O in COC1C(O)CCC1Br 95.1, H-O in water, O 118.6; ΔH 149.5 - 213.7 = -64.2 kcal/mol

COC1CCCC1C(F)(F)F + hydrogen bromide, Br -> FC(F)(F)C1CCCC1Br + methanol, CO; broken C-O in COC1CCCC1C(F)(F)F 84.9, Br-H in hydrogen bromide, Br 87.2; formed C-Br in FC(F)(F)C1CCCC1Br 68.0, O-H in methanol, CO 104.7; ΔH 172.1 - 172.7 = -0.6 kcal/mol